## Calculated heats of reaction (gas phase, 298.15 K, ±3 kJ/mol)

{"reaction": "CP(C)CC(=O)CCC#N + hydrogen cyanide, C#N → CP(C)CC(O)(C#N)CCC#N", "type": "addition of hydrogen cyanide to the carbonyl group", "delta_h_kj_per_mol": -38.7}
{"reaction": "CP(C)CC(=O)CCC#N + methanol, CO → COC(O)(CCC#N)CP(C)C", "type": "addition of methanol to the carbonyl group", "delta_h_kj_per_mol": -35.6}
{"reaction": "CP(C)CC(=O)CCC#N + water, O → CP(C)CC(O)(O)CCC#N", "type": "hydration of the carbonyl group", "delta_h_kj_per_mol": -20.7}
{"reaction": "CP(C)CC(=O)CCC#N + chlorine, ClCl → CP(C)C(Cl)C(=O)CCC#N + hydrogen chloride, Cl", "type": "chlorination of a saturated carbon", "delta_h_kj_per_mol": -111.8}